A distorted molecule, computed positions (Å) and forces (eV/Å, ±0.009). Atoms in the order of the SMILES, hydrogens last

O=C(O)C[C@H]1N[C@@H]1[SiH3]

Energy above the relaxed shape: 1.306 eV

{"atoms": ["O", "C", "O", "C", "C", "N", "C", "Si", "H", "H", "H", "H", "H", "H", "H", "H", "H"],
 "positions": [[-1.098, 3.048, -1.021], [-1.113, 2.079, -0.341], [-2.177, 1.35, -0.41], [-0.052, 1.723, 0.634], [0.336, 0.251, 0.678], [-0.857, -0.746, 0.62], [0.216, -0.79, -0.45], [1.282, -2.12, -0.72], [-2.056, 0.489, 0.135], [0.821, 2.269, 0.284], [-0.324, 2.074, 1.46], [1.124, 0.004, 1.369], [-0.601, -1.518, 1.215], [-0.241, -0.306, -1.334], [0.59, -3.243, -1.456], [2.503, -1.76, -1.382], [1.682, -2.584, 0.676]],
 "forces": [[1.069, 2.129, -1.005], [-0.203, 0.278, -0.209], [-1.623, -3.549, 1.4], [3.327, -3.349, -7.435], [-1.375, -1.715, -0.408], [2.197, 0.374, 0.002], [-3.366, 5.18, 0.036], [1.491, -3.47, 0.725], [-0.123, 1.3, -0.954], [0.096, 0.147, 0.19], [-2.069, 2.51, 7.243], [-0.066, -0.036, 0.427], [-0.394, -0.2, 0.666], [0.444, -0.415, 0.149], [0.278, 0.472, 0.29], [0.538, 0.303, -0.516], [-0.221, 0.039, -0.601]]}

Bond to hydrogen, length, relaxed length, force on H away from its neighbour:
O3–H9 1.026 0.983 -1.612
C4–H10 1.088 1.088 0.090
C4–H11 0.938 1.093 7.919
C5–H12 1.077 1.084 0.234
N6–H13 1.008 1.013 0.446
C7–H14 1.107 1.084 -0.484
Si8–H15 1.511 1.473 -0.620
Si8–H16 1.435 1.474 0.772
Si8–H17 1.525 1.479 -0.620